Calculated reaction enthalpies from bond strengths (gas phase, 298.15 K, bond dissociation enthalpies in kJ/mol, ±2 kJ/mol)

COP(=O)(OC)OC1CCCC1Br + ammonia, N -> NBr + COP(=O)(OC)OC1CCCC1
Broken: Br-C in COP(=O)(OC)OC1CCCC1Br 290, N-H in ammonia, N 449
Formed: Br-N in NBr 218, C-H in COP(=O)(OC)OC1CCCC1 408
ΔH = 739 - 626 = 113 kJ/mol

CNC(=O)CP(C)(C)=O + water, O -> CP(C)(=O)CC(=O)O + methylamine, CN
Broken: C-N in CNC(=O)CP(C)(C)=O 424, O-H in water, O 496
Formed: C-O in CP(C)(=O)CC(=O)O 464, N-H in methylamine, CN 416
ΔH = 920 - 880 = 40 kJ/mol

O=C(OC=CBr)c1nnns1 + methane, C -> CC(=O)c1nnns1 + OC=CBr
Broken: C-O in O=C(OC=CBr)c1nnns1 302, C-H in methane, C 438
Formed: C-C in CC(=O)c1nnns1 380, O-H in OC=CBr 355
ΔH = 740 - 735 = 5 kJ/mol

CS(=O)(=O)c1csc(Cc2ccccc2)n1 + hydrogen, [H][H] -> benzene, c1ccccc1 + Cc1nc(S(C)(=O)=O)cs1
Broken: C-C in CS(=O)(=O)c1csc(Cc2ccccc2)n1 381, H-H in hydrogen, [H][H] 435
Formed: C-H in benzene, c1ccccc1 471, C-H in Cc1nc(S(C)(=O)=O)cs1 376
ΔH = 816 - 847 = -31 kJ/mol